Calculated enthalpies of homolysis (isolated molecules, 298.15 K, ±2 kJ/mol)

O=CC1NCCS1

bond: radicals formed | enthalpy of homolysis (kJ/mol)
- C-H: O=C[C]1NCCS1 + [H] (hydrogen atom) | 306
- C-C: [CH]=O (formyl radical) + [CH]1NCCS1 | 314
- C-H: O=[C]C1NCCS1 + [H] (hydrogen atom) | 379
- C-H: O=CC1NC[CH]S1 + [H] (hydrogen atom) | 389
- C-H: O=CC1N[CH]CS1 + [H] (hydrogen atom) | 397
- N-H: O=CC1[N]CCS1 + [H] (hydrogen atom) | 401

C=CC[SiH2]OCB(O)O

- C-Si: [CH2]C=C (allyl radical) + OB(O)CO[SiH2] | 317
- C-H: C=C[CH][SiH2]OCB(O)O + [H] (hydrogen atom) | 356
- C-H: C=CC[SiH2]O[CH]B(O)O + [H] (hydrogen atom) | 372
- C-O: C=CC[SiH2][O] + [CH2]B(O)O | 383
- Si-H: C=CC[SiH]OCB(O)O + [H] (hydrogen atom) | 386
- C-C: [CH]=C (vinyl radical) + [CH2][SiH2]OCB(O)O | 413
- C-B: [CH2]O[SiH2]CC=C + O[B]O | 422
- C-H: C=[C]C[SiH2]OCB(O)O + [H] (hydrogen atom) | 446
- C-H: [CH]=CC[SiH2]OCB(O)O + [H] (hydrogen atom) | 466
- O-Si: C=CC[SiH2] + [O]CB(O)O | 475
- O-H: C=CC[SiH2]OCB([O])O + [H] (hydrogen atom) | 498
- B-O: C=CC[SiH2]OC[B]O + [OH] (hydroxyl radical) | 640

CSc1ccc2ccc(CO)nc2c1

- C-S: [CH3] (methyl radical) + OCc1ccc2ccc([S])cc2n1 | 289
- C-H: CSc1ccc2ccc([CH]O)nc2c1 + [H] (hydrogen atom) | 331
- C-O: [CH2]c1ccc2ccc(SC)cc2n1 + [OH] (hydroxyl radical) | 356
- C-S: C[S] + OCc1ccc2cc[c]cc2n1 | 367
- C-H: [CH2]Sc1ccc2ccc(CO)nc2c1 + [H] (hydrogen atom) | 396
- C-C: CSc1ccc2cc[c]nc2c1 + [CH2]O | 408
- O-H: CSc1ccc2ccc(C[O])nc2c1 + [H] (hydrogen atom) | 449
- C-H: CSc1ccc2[c]cc(CO)nc2c1 + [H] (hydrogen atom) | 471
- C-H: CSc1c[c]c2ccc(CO)nc2c1 + [H] (hydrogen atom) | 473
- C-H: CSc1ccc2c[c]c(CO)nc2c1 + [H] (hydrogen atom) | 475
- C-H: CSc1[c]cc2ccc(CO)nc2c1 + [H] (hydrogen atom) | 476
- C-H: CSc1[c]c2nc(CO)ccc2cc1 + [H] (hydrogen atom) | 479

Nc1ccc(C=CP)cc1

- P-H: Nc1ccc(C=C[PH])cc1 + [H] (hydrogen atom) | 310
- C-P: [CH]=Cc1ccc(N)cc1 + [PH2] | 346
- N-H: [NH]c1ccc(C=CP)cc1 + [H] (hydrogen atom) | 375
- C-H: Nc1ccc([C]=CP)cc1 + [H] (hydrogen atom) | 429
- C-H: Nc1ccc(C=[C]P)cc1 + [H] (hydrogen atom) | 437
- C-N: [NH2] (amino radical) + PC=Cc1cc[c]cc1 | 439
- C-H: Nc1c[c]c(C=CP)cc1 + [H] (hydrogen atom) | 469
- C-H: Nc1[c]cc(C=CP)cc1 + [H] (hydrogen atom) | 478
- C-C: Nc1cc[c]cc1 + [CH]=CP | 490

NC(=O)CS(=O)(=O)NCO

- C-S: [CH2]C(N)=O + O=[S](=O)NCO | 310
- N-S: NC(=O)C[S](=O)=O + [NH]CO | 331
- C-C: N[C]=O + [CH2]S(=O)(=O)NCO | 378
- C-H: NC(=O)CS(=O)(=O)N[CH]O + [H] (hydrogen atom) | 396
- C-N: [NH]S(=O)(=O)CC(N)=O + [CH2]O | 397
- C-O: [CH2]NS(=O)(=O)CC(N)=O + [OH] (hydroxyl radical) | 404
- C-H: NC(=O)[CH]S(=O)(=O)NCO + [H] (hydrogen atom) | 421
- C-N: [NH2] (amino radical) + O=[C]CS(=O)(=O)NCO | 433
- N-H: NC(=O)CS(=O)(=O)[N]CO + [H] (hydrogen atom) | 447
- O-H: NC(=O)CS(=O)(=O)NC[O] + [H] (hydrogen atom) | 454
- N-H: [NH]C(=O)CS(=O)(=O)NCO + [H] (hydrogen atom) | 481

COc1nc(CO)n[nH]1

- C-O: [CH3] (methyl radical) + [O]c1nc(CO)n[nH]1 | 262
- C-H: COc1nc([CH]O)n[nH]1 + [H] (hydrogen atom) | 349
- C-O: [CH2]c1n[nH]c(OC)n1 + [OH] (hydroxyl radical) | 350
- N-H: COC1=NC(CO)=N[N]1 + [H] (hydrogen atom) | 410
- C-H: [CH2]Oc1nc(CO)n[nH]1 + [H] (hydrogen atom) | 419
- O-H: COc1nc(C[O])n[nH]1 + [H] (hydrogen atom) | 448
- C-C: COc1n[c]n[nH]1 + [CH2]O | 450
- C-O: C[O] (methoxy radical) + OCc1n[c][nH]n1 | 468